# Geometry, calculated (gas phase, Å, at the energy minimum)

## COC(=O)[C@]1(SC)C[C@](Cl)(OC(F)(F)F)C[C@H]1N(C)C, C11H17ClF3NO3S

37
COC(=O)[C@]1(SC)C[C@](Cl)(OC(F)(F)F)C[C@H]1N(C)C
C -2.334 -0.624 3.199
O -1.865 0.193 2.120
C -0.721 -0.221 1.570
O -0.104 -1.181 1.959
C -0.254 0.700 0.443
S 0.470 2.155 1.254
C 1.708 1.414 2.333
C -1.427 1.185 -0.420
C -1.589 0.062 -1.428
Cl -2.613 0.564 -2.802
O -2.248 -0.981 -0.708
C -2.176 -2.265 -1.119
F -3.128 -2.931 -0.489
F -1.008 -2.831 -0.805
F -2.344 -2.413 -2.429
C -0.163 -0.255 -1.840
C 0.672 -0.109 -0.541
N 2.012 0.426 -0.714
C 2.126 1.577 -1.594
C 2.951 -0.607 -1.118
H -2.530 -1.632 2.844
H -1.596 -0.660 3.996
H -3.248 -0.152 3.540
H 1.251 0.794 3.100
H 2.218 2.250 2.806
H 2.410 0.837 1.739
H -1.141 2.087 -0.962
H -2.337 1.371 0.140
H 0.119 0.510 -2.560
H -0.054 -1.221 -2.324
H 0.800 -1.088 -0.087
H 1.358 2.309 -1.361
H 3.094 2.049 -1.427
H 2.062 1.314 -2.659
H 2.931 -1.426 -0.400
H 2.743 -1.013 -2.119
H 3.956 -0.186 -1.133

Rotational constants (GHz): 0.375, 0.255, 0.213

## COC(=O)[C@]1(SC)C[C@](Cl)(OC(F)(F)F)C[C@@H]1N(C)C, C11H17ClF3NO3S

37
COC(=O)[C@]1(SC)C[C@](Cl)(OC(F)(F)F)C[C@@H]1N(C)C
C -0.595 -1.157 -3.756
O -0.044 -0.222 -2.820
C 0.348 -0.764 -1.669
O 0.326 -1.947 -1.439
C 0.811 0.274 -0.645
S 1.407 1.743 -1.552
C 1.965 2.805 -0.211
C 1.908 -0.363 0.242
C 1.287 -0.560 1.621
Cl 1.691 0.848 2.680
O 1.860 -1.722 2.189
C 1.219 -2.384 3.177
F 0.740 -1.585 4.126
F 2.088 -3.215 3.720
F 0.192 -3.103 2.719
C -0.209 -0.586 1.374
C -0.414 0.497 0.314
N -1.704 0.385 -0.359
C -2.013 1.596 -1.112
C -2.789 0.132 0.580
H 0.136 -1.925 -3.996
H -1.481 -1.621 -3.331
H -0.845 -0.573 -4.634
H 2.337 3.702 -0.702
H 1.152 3.082 0.456
H 2.773 2.359 0.364
H 2.812 0.234 0.288
H 2.156 -1.349 -0.144
H -0.459 -1.553 0.936
H -0.783 -0.426 2.281
H -0.307 1.484 0.788
H -1.242 1.796 -1.847
H -2.962 1.455 -1.627
H -2.103 2.472 -0.452
H -3.726 0.130 0.027
H -2.678 -0.840 1.053
H -2.857 0.903 1.363

Rotational constants (GHz): 0.433, 0.205, 0.186

## COC(=O)[C@]1(SC)S[C@H]1NC(=O)c1ncco1, C9H10N2O4S2

27
COC(=O)[C@]1(SC)S[C@H]1NC(=O)c1ncco1
C -3.895 -2.604 1.574
O -2.964 -2.020 0.652
C -1.889 -1.478 1.230
O -1.688 -1.462 2.416
C -0.945 -0.907 0.201
S -1.645 0.225 -0.988
C -2.269 -0.924 -2.224
S 0.290 -2.133 -0.347
C 0.419 -0.619 0.701
N 1.117 0.498 0.218
C 2.344 0.809 0.720
O 2.877 0.249 1.653
C 2.973 1.943 -0.006
N 2.501 2.562 -1.041
C 3.466 3.512 -1.335
C 4.473 3.396 -0.439
O 4.167 2.388 0.422
H -4.693 -3.007 0.963
H -3.410 -3.391 2.146
H -4.274 -1.846 2.254
H -3.082 -1.517 -1.819
H -2.625 -0.314 -3.050
H -1.456 -1.563 -2.563
H 0.619 -0.834 1.740
H 0.820 0.937 -0.643
H 3.365 4.196 -2.156
H 5.405 3.903 -0.278

Rotational constants (GHz): 0.867, 0.191, 0.173

## COC(=O)[C@]1(SC)S[C@@H]1NC(=O)c1ncco1, C9H10N2O4S2

27
COC(=O)[C@]1(SC)S[C@@H]1NC(=O)c1ncco1
C 1.999 1.530 -3.036
O 0.835 1.859 -2.262
C 0.477 0.927 -1.382
O 1.069 -0.115 -1.234
C -0.738 1.354 -0.601
S -2.125 1.971 -1.544
C -1.622 3.674 -1.828
S -0.288 2.209 0.946
C -1.109 0.585 0.613
N -0.491 -0.626 0.949
C -0.906 -1.303 2.053
O -1.814 -0.955 2.780
C -0.125 -2.545 2.281
N 0.867 -2.983 1.573
C 1.240 -4.157 2.206
C 0.431 -4.350 3.273
O -0.453 -3.317 3.332
H 1.819 0.629 -3.615
H 2.851 1.376 -2.381
H 2.160 2.382 -3.687
H -1.352 4.128 -0.876
H -2.495 4.181 -2.234
H -0.796 3.731 -2.529
H -2.152 0.620 0.891
H 0.317 -0.936 0.426
H 2.050 -4.767 1.850
H 0.349 -5.102 4.034

Rotational constants (GHz): 0.767, 0.206, 0.176